Calculated conformers (isolated molecules, atoms numbered as in the SMILES, hydrogens last, ±0.1 kcal/mol):

**CC(=O)N[C@H]1CCN[C@H](Oc2cccc(CCO)c2)C1**

conformer	shape	relative energy (kcal/mol)
1	C1-C2-N4-C5 176°; C2-N4-C5-C6 78°; N8-C9-O10-C11 62°; C9-O10-C11-C12 -167°; C14-C15-C16-C17 100°; N4 on C5 axial; O10 on C9 equatorial	0.00
2	C1-C2-N4-C5 -177°; C2-N4-C5-C6 159°; N8-C9-O10-C11 77°; C9-O10-C11-C12 -11°; C14-C15-C16-C17 82°; N4 on C5 axial; O10 on C9 equatorial	1.21
3	C1-C2-N4-C5 175°; C2-N4-C5-C6 71°; N8-C9-O10-C11 167°; C9-O10-C11-C12 170°; C14-C15-C16-C17 -112°; N4 on C5 axial; O10 on C9 equatorial	1.32
4	C1-C2-N4-C5 180°; C2-N4-C5-C6 161°; N8-C9-O10-C11 77°; C9-O10-C11-C12 -11°; C14-C15-C16-C17 -86°; N4 on C5 axial; O10 on C9 equatorial	2.60
5	C1-C2-N4-C5 -179°; C2-N4-C5-C6 167°; N8-C9-O10-C11 157°; C9-O10-C11-C12 9°; C14-C15-C16-C17 -95°; N4 on C5 axial; O10 on C9 equatorial	3.25

**Cc1ncc(CNc2ccc(S(N)(=O)=O)cc2)cc1F**

conformer	shape	relative energy (kcal/mol)
1	C4-C5-C6-N7 -157°; C5-C6-N7-C8 79°; C6-N7-C8-C9 -15°; C10-C11-S12-N13 -102°; C11-S12-N13-H30 -131°	0.00
2	C4-C5-C6-N7 -153°; C5-C6-N7-C8 79°; C6-N7-C8-C9 -16°; C10-C11-S12-N13 98°; C11-S12-N13-H30 -108°	0.10
3	C4-C5-C6-N7 153°; C5-C6-N7-C8 -80°; C6-N7-C8-C9 -164°; C10-C11-S12-N13 88°; C11-S12-N13-H30 -118°	0.10
4	C4-C5-C6-N7 -118°; C5-C6-N7-C8 177°; C6-N7-C8-C9 -166°; C10-C11-S12-N13 -88°; C11-S12-N13-H30 -116°	0.40
5	C4-C5-C6-N7 -25°; C5-C6-N7-C8 -80°; C6-N7-C8-C9 -165°; C10-C11-S12-N13 -91°; C11-S12-N13-H30 115°	0.64

**FC(F)[C@H]1CCCO[C@@H]1C#Cc1nnns1**

conformer	shape	relative energy (kcal/mol)
1	F1-C2-C4-C5 57°; C2 on C4 axial; C10 on C9 axial	0.00
2	F1-C2-C4-C5 176°; C2 on C4 axial; C10 on C9 axial	2.19
3	F1-C2-C4-C5 -56°	4.62
4	F1-C2-C4-C5 62°	5.12
5	F1-C2-C4-C5 65°	5.47